Computed bond lengths and angles (gas phase, atoms numbered as in the SMILES, hydrogens last)

Nc1ccc([C@H]2O[C@@H]2c2ccncc2)cc1

bond	length (Å)
N1-C2	1.395
C2:C3	1.398
C3:C4	1.386
C4:C5	1.394
C5-C6	1.479
C6-O7	1.429
O7-C8	1.427
C8-C9	1.480
C9:C10	1.391
C10:C11	1.389
C11:N12	1.336
N12:C13	1.335
C13:C14	1.389
C5:C15	1.392
C15:C16	1.388
C16:C2	1.396
C8-C6	1.476
C14:C9	1.391

angle	value (degrees)
N1-C2-C3	120.6
N1-C2-C16	120.7
C3-C2-C16	118.7
C2-C3-C4	120.6
C3-C4-C5	120.7
C4-C5-C6	121.3
C4-C5-C15	118.6
C6-C5-C15	120.0
C5-C6-O7	117.4
C5-C6-C8	122.3
O7-C6-C8	58.8
C6-O7-C8	62.3
O7-C8-C9	116.9
O7-C8-C6	58.9

O=C(O)[C@H]1O[C@@H]1C(=O)O

bond	length (Å)
O1=C2	1.198
C2-O3	1.344
C2-C4	1.498
C4-O5	1.412
O5-C6	1.412
C6-C7	1.497
C7=O8	1.198
C7-O9	1.344
C6-C4	1.474

angle	value (degrees)
O1-C2-O3	124.4
O1-C2-C4	125.0
O3-C2-C4	110.6
C2-C4-O5	115.4
C2-C4-C6	117.1
O5-C4-C6	58.5
C4-O5-C6	62.9
O5-C6-C7	115.5
O5-C6-C4	58.5
C7-C6-C4	117.1
C6-C7-O8	125.0
C6-C7-O9	110.5
O8-C7-O9	124.4

O=C(O)[C@H]1O[C@H]1C(F)F

bond	length (Å)
O1=C2	1.199
C2-O3	1.343
C2-C4	1.498
C4-O5	1.419
O5-C6	1.416
C6-C7	1.500
C7-F8	1.359
C7-F9	1.355
C6-C4	1.469

angle	value (degrees)
O1-C2-O3	124.2
O1-C2-C4	125.8
O3-C2-C4	109.9
C2-C4-O5	116.3
C2-C4-C6	120.6
O5-C4-C6	58.7
C4-O5-C6	62.4
O5-C6-C7	115.8
O5-C6-C4	58.9
C7-C6-C4	121.8
C6-C7-F8	108.7
C6-C7-F9	108.6
F8-C7-F9	107.2

O=C(O)[C@H]1O[C@@H]1C1CC1

bond	length (Å)
O1=C2	1.198
C2-O3	1.341
C2-C4	1.499
C4-O5	1.435
O5-C6	1.434
C6-C7	1.485
C7-C8	1.503
C8-C9	1.503
C6-C4	1.469
C9-C7	1.498

angle	value (degrees)
O1-C2-O3	123.1
O1-C2-C4	122.7
O3-C2-C4	114.2
C2-C4-O5	115.1
C2-C4-C6	119.4
O5-C4-C6	59.2
C4-O5-C6	61.6
O5-C6-C7	116.4
O5-C6-C4	59.2
C7-C6-C4	121.7
C6-C7-C8	118.8
C6-C7-C9	120.0
C8-C7-C9	60.1
C7-C8-C9	59.8